Relaxed molecules: computed positions (bohr); atoms in the order of the SMILES, hydrogens last

C/C=N/OC(=O)CC(F)F

atom,x (bohr),y (bohr),z (bohr)
C1,0.531,4.192,5.753
C2,-0.458,2.296,3.930
N3,0.993,1.484,2.192
O4,-0.366,-0.325,0.730
C5,0.897,-1.005,-1.401
O6,2.854,-0.141,-2.113
C7,-0.550,-3.074,-2.723
C8,-0.275,-2.832,-5.545
F9,-1.317,-4.886,-6.679
F10,-1.579,-0.778,-6.359
H11,-0.604,5.907,5.671
H12,0.411,3.460,7.674
H13,2.484,4.645,5.317
H14,-2.392,1.620,4.079
H15,0.243,-4.881,-2.134
H16,-2.542,-3.039,-2.223
H17,1.672,-2.645,-6.170

O=C(S)C(=O)c1ccc(Cl)cc1

atom,x (bohr),y (bohr),z (bohr)
O1,4.944,-2.516,-0.600
C2,5.024,-0.256,-0.866
S3,7.737,1.300,-2.001
C4,2.768,1.484,-0.171
O5,3.161,3.718,0.152
C6,0.216,0.370,0.136
C7,-0.473,-2.000,-0.802
C8,-2.942,-2.854,-0.537
C9,-4.701,-1.346,0.687
Cl10,-7.763,-2.413,1.031
C11,-4.051,1.018,1.640
C12,-1.597,1.869,1.347
H13,6.783,3.617,-1.638
H14,0.896,-3.179,-1.737
H15,-3.495,-4.676,-1.266
H16,-5.457,2.157,2.582
H17,-1.046,3.706,2.047

COC(=O)CCCc1ccco1

atom,x (bohr),y (bohr),z (bohr)
C1,-2.048,3.413,6.086
O2,-0.568,1.487,4.895
C3,0.679,2.253,2.823
O4,0.560,4.379,2.010
C5,2.229,0.139,1.717
C6,3.329,0.782,-0.857
C7,1.314,1.065,-2.918
C8,-0.219,-1.259,-3.262
C9,-2.695,-1.817,-2.895
C10,-2.996,-4.442,-3.496
C11,-0.676,-5.277,-4.174
O12,1.045,-3.368,-4.042
H13,-2.916,2.516,7.711
H14,-0.852,4.977,6.671
H15,-3.482,4.116,4.794
H16,3.728,-0.279,3.070
H17,1.041,-1.544,1.632
H18,4.393,2.540,-0.730
H19,4.645,-0.706,-1.402
H20,2.237,1.551,-4.697
H21,0.044,2.612,-2.442
H22,-4.128,-0.513,-2.276
H23,-4.701,-5.545,-3.433
H24,0.039,-7.075,-4.782

N#C[C@H]1C=C[C@@H](CN)C=C1

atom,x (bohr),y (bohr),z (bohr)
N1,-2.747,-2.761,5.354
C2,-1.033,-1.706,4.501
C3,1.130,-0.363,3.376
C4,2.303,-1.960,1.328
C5,2.286,-1.285,-1.094
C6,1.032,1.049,-2.077
C7,-1.331,0.340,-3.663
N8,-3.335,-0.960,-2.325
C9,0.316,2.822,0.004
C10,0.305,2.199,2.441
H11,2.501,-0.113,4.904
H12,3.181,-3.709,1.923
H13,3.169,-2.515,-2.473
H14,2.329,2.015,-3.367
H15,-0.724,-0.844,-5.237
H16,-2.106,2.067,-4.477
H17,-3.974,0.095,-0.864
H18,-2.700,-2.601,-1.576
H19,-0.295,4.699,-0.543
H20,-0.303,3.538,3.862

C=C(C)[C@@H](COC)C(=O)O

atom,x (bohr),y (bohr),z (bohr)
C1,-1.663,3.832,-2.260
C2,-1.513,1.864,-0.694
C3,-2.587,1.912,1.926
C4,-0.242,-0.561,-1.543
C5,1.592,-1.596,0.408
O6,3.428,0.268,0.869
C7,5.172,-0.524,2.720
C8,-2.261,-2.515,-2.051
O9,-3.076,-3.993,-0.523
O10,-3.128,-2.397,-4.439
H11,-2.591,5.562,-1.691
H12,-0.857,3.761,-4.136
H13,-3.672,3.631,2.229
H14,-3.808,0.287,2.267
H15,-1.071,1.850,3.324
H16,0.757,-0.193,-3.305
H17,2.478,-3.328,-0.309
H18,0.586,-2.090,2.147
H19,4.222,-0.916,4.514
H20,6.518,1.002,2.984
H21,6.179,-2.228,2.119
H22,-4.465,-3.633,-4.555

COCC(=O)/C=C/[C@@H](O)Cc1ccccc1

atom,x (bohr),y (bohr),z (bohr)
C1,-0.572,-5.105,-0.966
O2,1.166,-5.120,-3.000
C3,0.133,-4.034,-5.189
C4,-0.176,-1.174,-5.075
O5,-1.636,-0.131,-6.503
C6,1.392,0.215,-3.213
C7,0.945,2.644,-2.697
C8,2.326,4.094,-0.705
O9,3.212,6.447,-1.655
C10,0.594,4.733,1.514
C11,-0.369,2.414,2.839
C12,1.225,1.012,4.404
C13,0.371,-1.170,5.592
C14,-2.104,-1.982,5.235
C15,-3.711,-0.600,3.682
C16,-2.843,1.576,2.487
H17,0.337,-6.052,0.611
H18,-1.064,-3.183,-0.390
H19,-2.300,-6.117,-1.475
H20,1.431,-4.450,-6.738
H21,-1.709,-4.846,-5.659
H22,2.825,-0.842,-2.205
H23,-0.541,3.634,-3.707
H24,3.908,2.956,-0.009
H25,4.206,6.121,-3.136
H26,-0.976,5.866,0.802
H27,1.675,5.917,2.811
H28,3.146,1.647,4.710
H29,1.629,-2.226,6.805
H30,-2.778,-3.668,6.170
H31,-5.640,-1.214,3.397
H32,-4.100,2.640,1.275

C=C[C@@H](C#N)C[C@@H](C=C)C1CC1

atom,x (bohr),y (bohr),z (bohr)
C1,5.753,0.145,1.275
C2,4.217,1.949,0.430
C3,1.892,2.815,1.822
C4,2.100,5.518,2.412
N5,2.238,7.658,2.832
C6,-0.534,2.351,0.288
C7,-1.087,-0.456,-0.126
C8,-1.558,-1.786,2.332
C9,-0.175,-3.697,3.213
C10,-3.325,-0.748,-1.878
C11,-3.585,-3.114,-3.409
C12,-2.896,-0.661,-4.680
H13,7.388,-0.438,0.203
H14,5.409,-0.783,3.063
H15,4.587,2.871,-1.361
H16,1.766,1.796,3.611
H17,-0.364,3.293,-1.540
H18,-2.123,3.226,1.272
H19,0.551,-1.333,-1.033
H20,-3.164,-1.117,3.423
H21,1.434,-4.401,2.164
H22,-0.616,-4.607,4.986
H23,-5.064,0.094,-1.197
H24,-2.117,-4.517,-3.201
H25,-5.453,-3.865,-3.725
H26,-0.970,-0.441,-5.323
H27,-4.300,0.241,-5.852

OCCC1C=COC=C1

atom,x (bohr),y (bohr),z (bohr)
O1,-2.701,-3.664,-0.243
C2,-2.997,-1.386,-1.628
C3,-0.582,-0.527,-2.924
C4,1.423,0.617,-1.155
C5,0.463,2.943,0.162
C6,0.442,3.211,2.662
O7,1.307,1.447,4.349
C8,2.245,-0.717,3.297
C9,2.349,-1.198,0.825
H10,-1.524,-3.339,1.100
H11,-3.721,0.119,-0.409
H12,-4.433,-1.783,-3.046
H13,0.230,-2.135,-3.931
H14,-1.068,0.899,-4.339
H15,3.021,1.139,-2.363
H16,-0.272,4.486,-0.958
H17,-0.255,4.864,3.627
H18,2.915,-1.998,4.732
H19,3.153,-2.985,0.248